Relaxed molecules: calculated positions (Å); atoms in the order of the SMILES, hydrogens last

23
C6H13N3Si
C -1.748 -1.441 0.867
Si 0.060 -1.019 0.718
C 0.793 -0.634 2.392
C 1.005 -2.423 -0.068
C 0.184 0.495 -0.366
C -0.810 1.211 -1.015
C -0.144 2.254 -1.693
N -0.698 3.208 -2.546
N 1.166 2.211 -1.489
N 1.337 1.131 -0.692
H -2.307 -0.622 1.319
H -2.184 -1.651 -0.110
H -1.884 -2.325 1.493
H 0.744 -1.506 3.047
H 0.257 0.183 2.875
H 1.841 -0.342 2.311
H 0.599 -2.667 -1.049
H 2.059 -2.170 -0.198
H 0.956 -3.319 0.552
H -1.865 1.000 -1.009
H -1.579 3.565 -2.213
H -0.053 3.962 -2.722
H 2.269 0.900 -0.404

Bonds of each atom but hydrogen, with their lengths:
C1: Si2 1.863, H11 1.090, H12 1.090, H13 1.092
Si2: C1 1.863, C3 1.868, C4 1.866, C5 1.866
C3: Si2 1.868, H14 1.092, H15 1.090, H16 1.091
C4: Si2 1.866, H17 1.089, H18 1.092, H19 1.091
C5: Si2 1.866, C6 1.386, N10 1.357
C6: C5 1.386, C7 1.411, H20 1.076
C7: C6 1.411, N8 1.395, N9 1.326
N8: C7 1.395, H21 1.007, H22 1.008
N9: C7 1.326, N10 1.353
N10: C5 1.357, N9 1.353, H23 1.002

Aromatic bonds: C5:C6, C5:N10, C6:C7, C7:N9, N9:N10

SMILES: C[Si](C)(C)c1cc(N)n[nH]1

24
C11H11NO
C 0.797 -0.868 4.576
C 0.261 -0.131 3.377
O -0.379 0.895 3.488
C 0.561 -0.750 2.058
C 0.463 -0.135 0.866
C 0.134 1.278 0.652
N -0.145 1.810 -0.480
C -0.329 1.000 -1.617
C 0.433 1.262 -2.757
C 0.244 0.509 -3.906
C -0.729 -0.486 -3.946
C -1.511 -0.725 -2.822
C -1.312 0.009 -1.658
H 1.879 -0.979 4.495
H 0.373 -1.872 4.610
H 0.544 -0.329 5.482
H 0.906 -1.776 2.082
H 0.701 -0.707 -0.024
H 0.184 1.938 1.508
H 1.169 2.053 -2.723
H 0.849 0.708 -4.780
H -0.885 -1.059 -4.849
H -2.280 -1.484 -2.847
H -1.926 -0.162 -0.784

Bonds of each atom but hydrogen, with their lengths:
C1: C2 1.506, H14 1.091, H15 1.090, H16 1.084
C2: C1 1.506, O3 1.214, C4 1.488
O3: C2 1.214
C4: C2 1.488, C5 1.345, H17 1.083
C5: C4 1.345, C6 1.466, H18 1.084
C6: C5 1.466, N7 1.282, H19 1.082
N7: C6 1.282, C8 1.408
C8: N7 1.408, C9 1.396, C13 1.396
C9: C8 1.396, C10 1.387, H20 1.081
C10: C9 1.387, C11 1.392, H21 1.081
C11: C10 1.392, C12 1.390, H22 1.081
C12: C11 1.390, C13 1.390, H23 1.081
C13: C8 1.396, C12 1.390, H24 1.082

Double bonds: C2=O3, C4=C5, C6=N7
Aromatic bonds: C8:C9, C8:C13, C9:C10, C10:C11, C11:C12, C12:C13

SMILES: CC(=O)/C=C\C=N/c1ccccc1